Reaction energies (computed, gas phase, 298.15 K, machine-learned potential, ±3 kJ/mol)

reaction	type	ΔH (kJ/mol)	ΔG (kJ/mol)
NN1CC(Cl)C([N+](=O)[O-])CC1=O + Cl (hydrogen chloride) -> NN1CCC([N+](=O)[O-])CC1=O + ClCl (chlorine)	reverse of the chlorination of a saturated carbon	112	111
NN1CCC(c2ccccc2Cl)CC1=O + Cl (hydrogen chloride) -> NN1CCC(c2ccccc2)CC1=O + ClCl (chlorine)	reverse of the chlorination of the aromatic ring	125	120